## Calculated bond dissociation enthalpies (gas phase, 298.15 K, some bonds left out, ±0.5 kcal/mol)

### OCc1nc(C(F)(F)F)co1

bond	radicals formed	bond dissociation enthalpy (kcal/mol)
C-O	[OH] (hydroxyl radical) + [CH2]c1nc(C(F)(F)F)co1	81.3
C-C	[CH2]O + FC(F)(F)c1co[c]n1	109.4
C-C	OCc1n[c]co1 + F[C](F)F	115.1
C-F	OCc1nc([C](F)F)co1 + [F] (fluorine atom)	122.2
O-H	[O]Cc1nc(C(F)(F)F)co1 + [H] (hydrogen atom)	107.7
C-H	O[CH]c1nc(C(F)(F)F)co1 + [H] (hydrogen atom)	81.6
C-H	OCc1nc(C(F)(F)F)[c]o1 + [H] (hydrogen atom)	123.1

### CCOC(=O)NCC(C)(C)C

bond	radicals formed	bond dissociation enthalpy (kcal/mol)
C-C	[CH3] (methyl radical) + [CH2]OC(=O)NCC(C)(C)C	89.9
C-O	[CH2]C (ethyl radical) + CC(C)(C)CNC([O])=O	89.1
C-O	CC[O] + CC(C)(C)CN[C]=O	99.4
C-N	CCO[C]=O + CC(C)(C)C[NH]	101.4
C-N	CCOC([NH])=O + [CH2]C(C)(C)C	97.6
C-C	[CH2]NC(=O)OCC + C[C](C)C (tert-butyl radical)	81.9
C-C	CCOC(=O)NC[C](C)C + [CH3] (methyl radical)	88.3
C-H	[CH2]COC(=O)NCC(C)(C)C + [H] (hydrogen atom)	102.8
C-H	C[CH]OC(=O)NCC(C)(C)C + [H] (hydrogen atom)	97.6
N-H	CCOC(=O)[N]CC(C)(C)C + [H] (hydrogen atom)	107.1
C-H	CCOC(=O)N[CH]C(C)(C)C + [H] (hydrogen atom)	96.2
C-H	[CH2]C(C)(C)CNC(=O)OCC + [H] (hydrogen atom)	102.1

### CC(CBr)C(F)(F)F

bond	radicals formed	bond dissociation enthalpy (kcal/mol)
C-C	[CH3] (methyl radical) + FC(F)(F)[CH]CBr	90.6
C-C	C[CH]C(F)(F)F + [CH2]Br	89.1
C-Br	[CH2]C(C)C(F)(F)F + [Br] (bromine atom)	70.4
C-C	C[CH]CBr + F[C](F)F	95.1
C-F	CC(CBr)[C](F)F + [F] (fluorine atom)	127.3
C-H	[CH2]C(CBr)C(F)(F)F + [H] (hydrogen atom)	103.0
C-H	C[C](CBr)C(F)(F)F + [H] (hydrogen atom)	96.8
C-H	CC([CH]Br)C(F)(F)F + [H] (hydrogen atom)	99.7

### CN(C)C(C)(C)C[N+](=O)[O-]

bond	radicals formed	bond dissociation enthalpy (kcal/mol)
C-N	[CH3] (methyl radical) + C[N]C(C)(C)C[N+](=O)[O-]	76.0
C-N	C[N]C + C[C](C)C[N+](=O)[O-]	72.7
C-C	C[C](C[N+](=O)[O-])N(C)C + [CH3] (methyl radical)	76.7
C-C	C[C](C)N(C)C + [CH2][N+](=O)[O-]	80.8
C-H	[CH2]N(C)C(C)(C)C[N+](=O)[O-] + [H] (hydrogen atom)	92.2
C-H	[CH2]C(C)(C[N+](=O)[O-])N(C)C + [H] (hydrogen atom)	101.9
C-H	CN(C)C(C)(C)[CH][N+](=O)[O-] + [H] (hydrogen atom)	97.7
C-N	[CH2]C(C)(C)N(C)C + O=[N+][O-]	61.3

### CSc1c(N(C=O)NCN)cc(C)nc1SCN

bond	radicals formed	bond dissociation enthalpy (kcal/mol)
C-S	[CH3] (methyl radical) + Cc1cc(N(C=O)NCN)c([S])c(SCN)n1	64.5
C-N	CSc1[c]cc(C)nc1SCN + NCN[N]C=O	76.5
C-N	CSc1c([N]NCN)cc(C)nc1SCN + [CH]=O (formyl radical)	70.9
N-N	CSc1c([N]C=O)cc(C)nc1SCN + [NH]CN	62.6
C-N	CSc1c(N([NH])C=O)cc(C)nc1SCN + [CH2]N	63.3
C-N	[CH2]NN(C=O)c1cc(C)nc(SCN)c1SC + [NH2] (amino radical)	84.2
C-C	CSc1c(N(C=O)NCN)c[c]nc1SCN + [CH3] (methyl radical)	101.2
C-S	CSc1[c]nc(C)cc1N(C=O)NCN + NC[S]	82.2
C-S	CSc1c(N(C=O)NCN)cc(C)nc1[S] + [CH2]N	65.8
C-H	[CH2]Sc1c(N(C=O)NCN)cc(C)nc1SCN + [H] (hydrogen atom)	94.3
C-H	CSc1c(N([C]=O)NCN)cc(C)nc1SCN + [H] (hydrogen atom)	92.4
N-H	CSc1c(N(C=O)[N]CN)cc(C)nc1SCN + [H] (hydrogen atom)	87.5
C-H	CSc1c(N(C=O)N[CH]N)cc(C)nc1SCN + [H] (hydrogen atom)	94.6
N-H	CSc1c(N(C=O)NC[NH])cc(C)nc1SCN + [H] (hydrogen atom)	102.7
C-H	CSc1c(N(C=O)NCN)[c]c(C)nc1SCN + [H] (hydrogen atom)	114.1
C-H	[CH2]c1cc(N(C=O)NCN)c(SC)c(SCN)n1 + [H] (hydrogen atom)	91.1
C-H	CSc1c(N(C=O)NCN)cc(C)nc1S[CH]N + [H] (hydrogen atom)	89.4
N-H	CSc1c(N(C=O)NCN)cc(C)nc1SC[NH] + [H] (hydrogen atom)	101.7

### CC(=O)Nc1cccc([N+](=O)[O-])c1N(C)C

bond	radicals formed	bond dissociation enthalpy (kcal/mol)
C-C	[CH3] (methyl radical) + CN(C)c1c(N[C]=O)cccc1[N+](=O)[O-]	88.7
C-N	C[C]=O (acetyl radical) + CN(C)c1c([NH])cccc1[N+](=O)[O-]	84.3
C-N	CC([NH])=O + CN(C)c1[c]cccc1[N+](=O)[O-]	111.2
C-N	CC(=O)Nc1[c]c([N+](=O)[O-])ccc1 + C[N]C	94.3
C-N	C[N]c1c(NC(C)=O)cccc1[N+](=O)[O-] + [CH3] (methyl radical)	67.9
C-H	[CH2]C(=O)Nc1cccc([N+](=O)[O-])c1N(C)C + [H] (hydrogen atom)	97.9
N-H	CC(=O)[N]c1cccc([N+](=O)[O-])c1N(C)C + [H] (hydrogen atom)	96.8
C-H	CC(=O)Nc1[c]ccc([N+](=O)[O-])c1N(C)C + [H] (hydrogen atom)	113.6
C-H	CC(=O)Nc1c[c]cc([N+](=O)[O-])c1N(C)C + [H] (hydrogen atom)	113.6
C-H	CC(=O)Nc1cc[c]c([N+](=O)[O-])c1N(C)C + [H] (hydrogen atom)	115.4
C-H	[CH2]N(C)c1c(NC(C)=O)cccc1[N+](=O)[O-] + [H] (hydrogen atom)	92.9
C-N	CC(=O)Nc1ccc[c]c1N(C)C + O=[N+][O-]	68.7

### CP(C)C(=O)C(=O)c1ccc(F)cc1

bond	radicals formed	bond dissociation enthalpy (kcal/mol)
C-P	[CH3] (methyl radical) + C[P]C(=O)C(=O)c1ccc(F)cc1	73.4
C-P	C[P]C + O=[C]C(=O)c1ccc(F)cc1	62.9
C-C	CP(C)[C]=O + O=[C]c1ccc(F)cc1	66.4
C-C	CP(C)C(=O)[C]=O + Fc1cc[c]cc1	96.6
C-F	CP(C)C(=O)C(=O)c1cc[c]cc1 + [F] (fluorine atom)	126.8
C-H	[CH2]P(C)C(=O)C(=O)c1ccc(F)cc1 + [H] (hydrogen atom)	97.0
C-H	CP(C)C(=O)C(=O)c1[c]cc(F)cc1 + [H] (hydrogen atom)	112.5
C-H	CP(C)C(=O)C(=O)c1c[c]c(F)cc1 + [H] (hydrogen atom)	115.3

### CC(=O)c1ccncc1C#N

bond	radicals formed	bond dissociation enthalpy (kcal/mol)
C-C	[CH3] (methyl radical) + N#Cc1cnccc1[C]=O	86.4
C-C	C[C]=O (acetyl radical) + N#Cc1[c]ccnc1	95.2
C-C	CC(=O)c1[c]cncc1 + [C]#N	129.4
C-H	[CH2]C(=O)c1ccncc1C#N + [H] (hydrogen atom)	95.5
C-H	CC(=O)c1[c]cncc1C#N + [H] (hydrogen atom)	114.1
C-H	CC(=O)c1c[c]ncc1C#N + [H] (hydrogen atom)	108.6
C-H	CC(=O)c1ccn[c]c1C#N + [H] (hydrogen atom)	108.8